## Electron affinities of radicals, calculated (gas phase, 298.15 K, machine-learned potential, ±2 kJ/mol)

| radical | anion | electron affinity (kJ/mol) |
| --- | --- | --- |
| CCC=CC[N]C(C)=O | CCC=CC[N-]C(C)=O | 264 |
| [CH2]C(=O)NCC=CCC | [CH2-]C(=O)NCC=CCC | 153 |